Molecules relaxed and distorted: calculated positions (bohr); atoms in the order of the SMILES, hydrogens last

**C(=C/[C@@H]1C[C@@H]1c1cccs1)/C1CCC1**

0.0918 hartree higher:
| atom | x (bohr) | y (bohr) | z (bohr) |
| --- | --- | --- | --- |
| C1 | -0.832 | -0.183 | -2.571 |
| C2 | -0.185 | -1.342 | -0.417 |
| C3 | 1.797 | -1.428 | 1.212 |
| C4 | 3.230 | -3.274 | 2.442 |
| C5 | 2.192 | -1.046 | 3.843 |
| C6 | -0.216 | -1.266 | 5.238 |
| C7 | -1.281 | -3.355 | 6.327 |
| C8 | -3.643 | -2.843 | 7.510 |
| C9 | -4.330 | -0.366 | 7.297 |
| S10 | -2.125 | 1.339 | 5.653 |
| C11 | 0.689 | 1.650 | -4.059 |
| C12 | -0.494 | 4.269 | -4.640 |
| C13 | 0.722 | 4.145 | -7.289 |
| C14 | 0.902 | 1.255 | -6.956 |
| H15 | -2.692 | -0.588 | -3.337 |
| H16 | -1.548 | -2.606 | 0.446 |
| H17 | 3.614 | 0.169 | 0.122 |
| H18 | 5.247 | -3.573 | 2.473 |
| H19 | 2.097 | -4.974 | 2.418 |
| H20 | 3.572 | 0.204 | 4.690 |
| H21 | -0.391 | -5.189 | 6.295 |
| H22 | -4.769 | -4.244 | 8.471 |
| H23 | -6.003 | 0.543 | 8.016 |
| H24 | 2.569 | 1.911 | -3.261 |
| H25 | -2.546 | 4.115 | -4.755 |
| H26 | -0.004 | 5.833 | -3.401 |
| H27 | -0.357 | 4.866 | -8.882 |
| H28 | 2.589 | 5.013 | -7.293 |
| H29 | 2.565 | 0.279 | -7.668 |
| H30 | -0.788 | 0.317 | -7.670 |

Relaxed:
| atom | x (bohr) | y (bohr) | z (bohr) |
| --- | --- | --- | --- |
| C1 | -0.832 | -0.183 | -2.571 |
| C2 | -0.185 | -1.342 | -0.417 |
| C3 | 2.216 | -1.058 | 0.960 |
| C4 | 3.230 | -3.274 | 2.442 |
| C5 | 2.192 | -1.046 | 3.843 |
| C6 | -0.216 | -1.266 | 5.238 |
| C7 | -1.281 | -3.355 | 6.327 |
| C8 | -3.643 | -2.843 | 7.510 |
| C9 | -4.330 | -0.366 | 7.297 |
| S10 | -2.125 | 1.339 | 5.653 |
| C11 | 0.689 | 1.650 | -4.059 |
| C12 | -0.494 | 4.269 | -4.640 |
| C13 | 0.722 | 4.145 | -7.289 |
| C14 | 0.902 | 1.255 | -6.956 |
| H15 | -2.692 | -0.588 | -3.337 |
| H16 | -1.548 | -2.606 | 0.446 |
| H17 | 3.614 | 0.169 | 0.122 |
| H18 | 5.247 | -3.573 | 2.473 |
| H19 | 2.097 | -4.974 | 2.418 |
| H20 | 3.572 | 0.204 | 4.690 |
| H21 | -0.391 | -5.189 | 6.295 |
| H22 | -4.769 | -4.244 | 8.471 |
| H23 | -6.003 | 0.543 | 8.016 |
| H24 | 2.569 | 1.911 | -3.261 |
| H25 | -2.546 | 4.115 | -4.755 |
| H26 | -0.004 | 5.833 | -3.401 |
| H27 | -0.357 | 4.866 | -8.882 |
| H28 | 2.589 | 5.013 | -7.293 |
| H29 | 2.565 | 0.279 | -7.668 |
| H30 | -0.788 | 0.317 | -7.670 |

**C=C(C)C[C@@H](O)[C@H](O)C(C)(C)C**

0.2149 hartree higher:
| atom | x (bohr) | y (bohr) | z (bohr) |
| --- | --- | --- | --- |
| C1 | -2.010 | -6.992 | 0.554 |
| C2 | -2.865 | -4.719 | -0.222 |
| C3 | -5.690 | -3.993 | 0.473 |
| C4 | -1.604 | -3.053 | -1.613 |
| C5 | -0.187 | -0.929 | 0.196 |
| O6 | 1.083 | -2.000 | 2.091 |
| C7 | 1.165 | 0.807 | -1.294 |
| O8 | 3.705 | -0.670 | -1.988 |
| C9 | 2.100 | 3.493 | -0.290 |
| C10 | 3.516 | 4.740 | -1.961 |
| C11 | 3.253 | 3.186 | 2.559 |
| C12 | -0.455 | 4.715 | 0.093 |
| H13 | -0.169 | -7.800 | -0.451 |
| H14 | -3.292 | -8.474 | 1.480 |
| H15 | -6.780 | -3.364 | -1.037 |
| H16 | -6.658 | -5.390 | 1.635 |
| H17 | -5.412 | -2.341 | 1.985 |
| H18 | -0.013 | -4.069 | -2.537 |
| H19 | -2.606 | -2.019 | -3.239 |
| H20 | -1.922 | 0.160 | 1.024 |
| H21 | 0.396 | -3.529 | 2.417 |
| H22 | 0.444 | 1.372 | -2.914 |
| H23 | 4.044 | -1.411 | -0.277 |
| H24 | 4.055 | 6.960 | -1.124 |
| H25 | 5.608 | 3.821 | -2.479 |
| H26 | 2.603 | 5.060 | -3.620 |
| H27 | 5.042 | 1.964 | 2.194 |
| H28 | 3.718 | 5.062 | 3.003 |
| H29 | 2.183 | 2.274 | 3.879 |
| H30 | -1.681 | 4.177 | 1.765 |
| H31 | -1.307 | 5.003 | -1.426 |
| H32 | -0.118 | 6.912 | 0.754 |

Relaxed:
| atom | x (bohr) | y (bohr) | z (bohr) |
| --- | --- | --- | --- |
| C1 | -2.167 | -7.077 | 0.454 |
| C2 | -3.051 | -4.784 | -0.136 |
| C3 | -5.608 | -3.896 | 0.705 |
| C4 | -1.467 | -2.928 | -1.589 |
| C5 | -0.387 | -0.870 | 0.134 |
| O6 | 1.009 | -1.974 | 2.155 |
| C7 | 1.426 | 0.842 | -1.333 |
| O8 | 3.671 | -0.526 | -1.845 |
| C9 | 1.988 | 3.444 | -0.144 |
| C10 | 3.680 | 4.885 | -1.991 |
| C11 | 3.335 | 3.220 | 2.397 |
| C12 | -0.472 | 4.921 | 0.186 |
| H13 | -0.332 | -7.700 | -0.197 |
| H14 | -3.278 | -8.395 | 1.552 |
| H15 | -6.767 | -3.403 | -0.929 |
| H16 | -6.585 | -5.340 | 1.789 |
| H17 | -5.461 | -2.200 | 1.868 |
| H18 | 0.106 | -3.884 | -2.514 |
| H19 | -2.609 | -2.011 | -3.045 |
| H20 | -1.937 | 0.255 | 0.906 |
| H21 | 0.245 | -3.585 | 2.533 |
| H22 | 0.553 | 1.217 | -3.171 |
| H23 | 4.013 | -1.476 | -0.330 |
| H24 | 4.137 | 6.747 | -1.231 |
| H25 | 5.432 | 3.864 | -2.329 |
| H26 | 2.731 | 5.150 | -3.803 |
| H27 | 5.106 | 2.185 | 2.202 |
| H28 | 3.783 | 5.104 | 3.108 |
| H29 | 2.177 | 2.253 | 3.794 |
| H30 | -1.652 | 4.145 | 1.683 |
| H31 | -1.571 | 4.943 | -1.561 |
| H32 | -0.050 | 6.876 | 0.683 |

**CC/C(S)=N\C**

0.0410 hartree higher:
| atom | x (bohr) | y (bohr) | z (bohr) |
| --- | --- | --- | --- |
| C1 | -2.429 | 0.259 | -2.453 |
| C2 | 0.085 | -0.991 | -1.765 |
| C3 | 1.661 | 0.714 | -0.113 |
| S4 | 3.537 | 2.851 | -1.877 |
| N5 | 1.716 | 0.801 | 2.283 |
| C6 | 0.139 | -0.973 | 3.683 |
| H7 | -3.545 | -0.978 | -3.660 |
| H8 | -2.108 | 2.027 | -3.454 |
| H9 | -3.529 | 0.678 | -0.766 |
| H10 | 1.136 | -1.427 | -3.482 |
| H11 | -0.244 | -2.768 | -0.779 |
| H12 | 4.606 | 4.493 | 0.759 |
| H13 | -1.830 | -0.941 | 3.071 |
| H14 | 0.846 | -2.900 | 3.491 |
| H15 | 0.204 | -0.468 | 5.670 |

Relaxed:
| atom | x (bohr) | y (bohr) | z (bohr) |
| --- | --- | --- | --- |
| C1 | -2.429 | 0.259 | -2.453 |
| C2 | 0.085 | -0.991 | -1.765 |
| C3 | 1.661 | 0.714 | -0.113 |
| S4 | 3.537 | 2.851 | -1.877 |
| N5 | 1.716 | 0.801 | 2.283 |
| C6 | 0.139 | -0.973 | 3.683 |
| H7 | -3.545 | -0.978 | -3.660 |
| H8 | -2.108 | 2.027 | -3.454 |
| H9 | -3.529 | 0.678 | -0.766 |
| H10 | 1.136 | -1.427 | -3.482 |
| H11 | -0.244 | -2.768 | -0.779 |
| H12 | 4.360 | 4.115 | 0.152 |
| H13 | -1.830 | -0.941 | 3.071 |
| H14 | 0.846 | -2.900 | 3.491 |
| H15 | 0.204 | -0.468 | 5.670 |

**C=C(C)SC**

Relaxed:
| atom | x (bohr) | y (bohr) | z (bohr) |
| --- | --- | --- | --- |
| C1 | -2.862 | -2.490 | 1.125 |
| C2 | -0.785 | -1.227 | 0.443 |
| C3 | 1.082 | -0.204 | 2.309 |
| S4 | -0.082 | -0.956 | -2.807 |
| C5 | 1.159 | 2.213 | -2.996 |
| H6 | -3.228 | -2.885 | 3.097 |
| H7 | -4.199 | -3.176 | -0.258 |
| H8 | 1.209 | 1.849 | 2.186 |
| H9 | 0.514 | -0.695 | 4.223 |
| H10 | 2.963 | -0.962 | 1.950 |
| H11 | 2.922 | 2.402 | -1.961 |
| H12 | -0.216 | 3.583 | -2.322 |
| H13 | 1.523 | 2.556 | -4.989 |

0.1343 hartree higher:
| atom | x (bohr) | y (bohr) | z (bohr) |
| --- | --- | --- | --- |
| C1 | -2.580 | -2.679 | 0.873 |
| C2 | -0.807 | -1.015 | 0.375 |
| C3 | 1.150 | -0.005 | 2.196 |
| S4 | -0.193 | -0.827 | -2.575 |
| C5 | 0.990 | 2.010 | -2.784 |
| H6 | -3.193 | -3.230 | 3.049 |
| H7 | -4.476 | -3.402 | -0.134 |
| H8 | 1.131 | 1.748 | 2.098 |
| H9 | 0.101 | -0.626 | 3.837 |
| H10 | 3.081 | -1.032 | 1.850 |
| H11 | 2.955 | 2.229 | -2.236 |
| H12 | -0.363 | 3.350 | -2.065 |
| H13 | 1.795 | 2.896 | -4.900 |

**F[C@@H]1C[C@@H]1/C=C/CCl**

0.0089 hartree higher:
| atom | x (bohr) | y (bohr) | z (bohr) |
| --- | --- | --- | --- |
| F1 | 2.024 | -1.932 | -4.252 |
| C2 | 0.445 | 0.127 | -4.302 |
| C3 | 1.369 | 2.458 | -3.251 |
| C4 | -0.591 | 0.954 | -1.838 |
| C5 | 0.144 | -0.333 | 0.504 |
| C6 | -1.333 | -0.647 | 2.452 |
| C7 | -0.620 | -1.914 | 4.810 |
| Cl8 | -0.516 | 0.168 | 7.490 |
| H9 | -0.779 | 0.028 | -5.968 |
| H10 | 3.239 | 2.434 | -2.509 |
| H11 | 0.762 | 4.285 | -4.231 |
| H12 | -2.479 | 1.646 | -1.884 |
| H13 | 2.060 | -1.080 | 0.498 |
| H14 | -3.287 | 0.173 | 2.561 |
| H15 | -1.842 | -3.460 | 5.314 |
| H16 | 1.321 | -2.686 | 4.566 |

Relaxed:
| atom | x (bohr) | y (bohr) | z (bohr) |
| --- | --- | --- | --- |
| F1 | 2.094 | -1.914 | -4.288 |
| C2 | 0.451 | 0.079 | -4.329 |
| C3 | 1.362 | 2.502 | -3.270 |
| C4 | -0.609 | 0.943 | -1.850 |
| C5 | 0.146 | -0.359 | 0.485 |
| C6 | -1.360 | -0.625 | 2.488 |
| C7 | -0.565 | -1.970 | 4.816 |
| Cl8 | -0.499 | 0.151 | 7.476 |
| H9 | -0.743 | 0.035 | -5.982 |
| H10 | 3.242 | 2.481 | -2.478 |
| H11 | 0.785 | 4.246 | -4.151 |
| H12 | -2.533 | 1.629 | -1.898 |
| H13 | 2.039 | -1.143 | 0.536 |
| H14 | -3.253 | 0.160 | 2.475 |
| H15 | -1.876 | -3.460 | 5.343 |
| H16 | 1.324 | -2.749 | 4.633 |

**F/N=C/C=C\OC(F)(F)F**

Relaxed:
| atom | x (bohr) | y (bohr) | z (bohr) |
| --- | --- | --- | --- |
| F1 | 1.414 | -0.245 | 7.452 |
| N2 | 1.399 | 1.596 | 5.543 |
| C3 | 0.785 | 0.528 | 3.465 |
| C4 | 0.653 | 2.102 | 1.229 |
| C5 | 0.034 | 1.217 | -1.044 |
| O6 | -0.516 | -1.310 | -1.356 |
| C7 | -1.129 | -2.026 | -3.735 |
| F8 | 0.737 | -1.568 | -5.359 |
| F9 | -1.591 | -4.465 | -3.695 |
| F10 | -3.165 | -0.816 | -4.580 |
| H11 | 0.377 | -1.477 | 3.383 |
| H12 | 1.073 | 4.088 | 1.416 |
| H13 | -0.074 | 2.377 | -2.718 |

0.0536 hartree higher:
| atom | x (bohr) | y (bohr) | z (bohr) |
| --- | --- | --- | --- |
| F1 | 1.414 | -0.245 | 7.452 |
| N2 | 1.399 | 1.596 | 5.543 |
| C3 | 0.785 | 0.528 | 3.465 |
| C4 | 0.653 | 2.102 | 1.229 |
| C5 | 0.055 | 0.985 | -0.710 |
| O6 | -0.516 | -1.310 | -1.356 |
| C7 | -1.129 | -2.026 | -3.735 |
| F8 | 0.737 | -1.568 | -5.359 |
| F9 | -1.591 | -4.465 | -3.695 |
| F10 | -3.165 | -0.816 | -4.580 |
| H11 | 0.377 | -1.477 | 3.383 |
| H12 | 1.073 | 4.088 | 1.416 |
| H13 | -0.074 | 2.377 | -2.718 |

**CC(C)/N=C/C=C\P(C)C**

0.1433 hartree higher:
| atom | x (bohr) | y (bohr) | z (bohr) |
| --- | --- | --- | --- |
| C1 | -4.599 | -2.943 | 4.901 |
| C2 | -2.220 | -1.151 | 4.836 |
| C3 | -1.027 | -1.306 | 7.162 |
| N4 | -0.423 | -2.365 | 2.673 |
| C5 | -0.210 | -0.952 | 0.671 |
| C6 | 1.549 | -1.996 | -1.130 |
| C7 | 2.205 | -0.662 | -3.380 |
| P8 | 0.904 | 2.600 | -3.910 |
| C9 | 4.487 | 4.305 | -4.593 |
| C10 | 0.284 | 2.400 | -7.198 |
| H11 | -6.069 | -2.492 | 6.449 |
| H12 | -5.674 | -2.787 | 3.015 |
| H13 | -4.122 | -4.961 | 5.319 |
| H14 | -2.855 | 0.597 | 4.266 |
| H15 | 0.548 | -0.197 | 6.896 |
| H16 | -0.256 | -3.235 | 7.574 |
| H17 | -1.962 | -0.546 | 8.559 |
| H18 | -0.948 | 0.889 | 0.475 |
| H19 | 2.144 | -3.755 | -1.168 |
| H20 | 3.290 | -1.578 | -4.453 |
| H21 | 4.256 | 6.087 | -5.522 |
| H22 | 5.374 | 3.960 | -2.892 |
| H23 | 5.680 | 2.915 | -5.709 |
| H24 | 1.613 | 1.263 | -8.218 |
| H25 | -1.567 | 1.274 | -6.953 |
| H26 | -0.343 | 4.046 | -8.017 |

Relaxed:
| atom | x (bohr) | y (bohr) | z (bohr) |
| --- | --- | --- | --- |
| C1 | -4.688 | -2.953 | 4.822 |
| C2 | -2.317 | -1.337 | 4.655 |
| C3 | -0.869 | -1.359 | 7.138 |
| N4 | -0.693 | -2.371 | 2.691 |
| C5 | -0.157 | -0.928 | 0.836 |
| C6 | 1.455 | -1.844 | -1.203 |
| C7 | 2.147 | -0.488 | -3.235 |
| P8 | 1.229 | 2.765 | -3.871 |
| C9 | 4.394 | 4.054 | -4.505 |
| C10 | 0.179 | 2.347 | -7.155 |
| H11 | -5.925 | -2.261 | 6.315 |
| H12 | -5.724 | -2.920 | 3.044 |
| H13 | -4.177 | -4.904 | 5.237 |
| H14 | -2.853 | 0.616 | 4.200 |
| H15 | 0.822 | -0.191 | 7.012 |
| H16 | -0.293 | -3.282 | 7.596 |
| H17 | -2.051 | -0.642 | 8.666 |
| H18 | -0.870 | 1.008 | 0.705 |
| H19 | 2.099 | -3.777 | -0.981 |
| H20 | 3.357 | -1.396 | -4.628 |
| H21 | 4.201 | 5.944 | -5.299 |
| H22 | 5.448 | 4.201 | -2.743 |
| H23 | 5.453 | 2.876 | -5.825 |
| H24 | 1.557 | 1.299 | -8.275 |
| H25 | -1.617 | 1.342 | -7.185 |
| H26 | -0.107 | 4.198 | -8.012 |